**Acidities of COC(=O)C(=O)CCC=O (calculated, isolated molecules, 298.15 K, from a machine-learned potential, ±0.5 kcal/mol)**

| ion formed | atom | deprotonation enthalpy (kcal/mol) |
| --- | --- | --- |
| COC(=O)C(=O)[CH-]CC=O | C | 345.1 |
| COC(=O)C(=O)C[CH-]C=O | C | 350.8 |